Conformers of CS/C=C/c1cccc(C(C)C)c1 (calculated, isolated molecules, atoms numbered as in the SMILES, hydrogens last, from a machine-learned potential, ±0.4 kJ/mol):

{"conformer": "1", "shape": "C1-S2-C3-C4 -147°; C3-C4-C5-C6 -165°; C8-C9-C10-C11 61°", "energy_above_the_lowest_kj_per_mol": 0.00}
{"conformer": "2", "shape": "C1-S2-C3-C4 -150°; C3-C4-C5-C6 -167°; C8-C9-C10-C11 63°", "energy_above_the_lowest_kj_per_mol": 0.05}
{"conformer": "3", "shape": "C1-S2-C3-C4 -149°; C3-C4-C5-C6 12°; C8-C9-C10-C11 121°", "energy_above_the_lowest_kj_per_mol": 0.08}
{"conformer": "4", "shape": "C1-S2-C3-C4 -150°; C3-C4-C5-C6 -163°; C8-C9-C10-C11 -118°", "energy_above_the_lowest_kj_per_mol": 0.13}
{"conformer": "5", "shape": "C1-S2-C3-C4 149°; C3-C4-C5-C6 -13°; C8-C9-C10-C11 63°", "energy_above_the_lowest_kj_per_mol": 0.18}